Computed positions (bohr) and forces (hartree/bohr, ±0.00018), distorted molecules. Atoms in the order of the SMILES, hydrogens last

## NC(=O)C/N=C\Cc1ccccc1

Energy above the relaxed shape: 0.3990 hartree

N1: at (5.684, 0.817, -6.824); force (-0.0753, -0.0557, -0.1335)
C2: at (6.731, 0.802, -4.603); force (-0.3640, -0.0766, 0.0100)
O3: at (8.665, 0.933, -4.153); force (0.4103, 0.0416, 0.0883)
C4: at (4.758, 0.365, -2.370); force (-0.0475, 0.1237, -0.1203)
N5: at (1.969, 0.206, -3.552); force (0.0078, 0.0017, 0.1206)
C6: at (0.310, 0.148, -1.608); force (-0.0451, -0.0103, -0.1260)
C7: at (0.557, 0.222, 1.300); force (0.0350, -0.1102, -0.1374)
C8: at (-1.624, 0.049, 2.393); force (-0.2768, -0.0972, 0.1351)
C9: at (-2.868, -2.430, 2.970); force (0.0750, -0.0011, -0.0790)
C10: at (-5.387, -2.741, 3.728); force (0.1569, -0.2230, -0.0529)
C11: at (-6.417, -0.913, 4.564); force (-0.2717, 0.0843, 0.1404)
C12: at (-5.688, 1.328, 4.348); force (-0.0079, 0.2079, -0.0121)
C13: at (-3.522, 1.787, 3.242); force (0.1774, 0.0977, -0.0747)
H14: at (4.068, -0.384, -7.169); force (0.0222, 0.0415, 0.0310)
H15: at (6.708, 0.068, -8.315); force (0.0149, 0.0255, 0.0184)
H16: at (5.149, -0.669, -0.947); force (0.0293, -0.1078, 0.0814)
H17: at (5.232, 2.114, -1.254); force (-0.0240, 0.0067, -0.0153)
H18: at (-1.902, 0.020, -2.683); force (0.0599, 0.0033, 0.0455)
H19: at (1.526, -1.405, 1.635); force (0.0537, -0.0309, 0.0211)
H20: at (1.044, 1.868, 1.411); force (0.0959, 0.1812, 0.0329)
H21: at (-1.676, -3.978, 1.974); force (-0.0261, 0.0109, 0.0293)
H22: at (-5.950, -4.542, 4.470); force (-0.0044, -0.0149, -0.0174)
H23: at (-8.471, -0.903, 5.523); force (0.0440, -0.0175, -0.0200)
H24: at (-6.874, 3.150, 4.530); force (0.0143, -0.0389, 0.0115)
H25: at (-2.406, 3.879, 2.722); force (-0.0536, -0.0417, 0.0233)

Bond to hydrogen, length, relaxed length, force on H away from its neighbour:
N1–H14 2.043 1.899 -0.0472
N1–H15 1.958 1.894 -0.0160
C4–H16 1.802 2.066 0.1325
C4–H17 2.128 2.066 -0.0079
C6–H18 2.463 2.057 -0.0738
C7–H19 1.923 2.065 0.0569
C7–H20 1.720 2.065 0.2027
C9–H21 2.193 2.047 -0.0352
C10–H22 2.028 2.043 0.0081
C11–H23 2.267 2.042 -0.0484
C12–H24 2.182 2.043 -0.0393
C13–H25 2.427 2.046 -0.0656

## Nc1ccc(/C=C/c2cccc(CO)c2)cc1

Energy above the relaxed shape: 0.0108 hartree

N1: at (-10.749, 3.436, 3.948); force (-0.0015, 0.0041, -0.0026)
C2: at (-8.336, 2.812, 3.090); force (0.0011, -0.0227, 0.0248)
C3: at (-7.006, 0.827, 4.405); force (0.0550, 0.0608, -0.1092)
C4: at (-4.597, 0.200, 3.361); force (-0.0257, -0.0034, 0.0228)
C5: at (-3.540, 1.366, 1.233); force (-0.0057, 0.0016, 0.0024)
C6: at (-1.063, 0.708, 0.205); force (-0.0002, -0.0004, 0.0005)
C7: at (0.650, -0.832, 1.269); force (0.0007, -0.0003, 0.0002)
C8: at (3.121, -1.484, 0.209); force (-0.0001, 0.0002, -0.0004)
C9: at (4.907, -2.664, 1.753); force (-0.0001, -0.0001, 0.0001)
C10: at (7.283, -3.303, 0.828); force (-0.0004, 0.0002, -0.0003)
C11: at (7.915, -2.777, -1.660); force (0.0007, -0.0003, 0.0002)
C12: at (6.150, -1.619, -3.247); force (-0.0002, 0.0001, -0.0005)
C13: at (6.821, -1.062, -5.955); force (0.0003, 0.0004, 0.0000)
O14: at (8.010, -3.125, -7.188); force (-0.0002, -0.0007, 0.0000)
C15: at (3.780, -1.001, -2.312); force (0.0000, -0.0002, 0.0007)
C16: at (-4.962, 3.256, 0.056); force (-0.0004, -0.0003, 0.0006)
C17: at (-7.317, 3.977, 0.959); force (0.0032, -0.0043, 0.0027)
H18: at (-11.317, 5.192, 3.488); force (-0.0007, -0.0004, 0.0002)
H19: at (-11.049, 3.069, 5.789); force (-0.0001, 0.0003, -0.0001)
H20: at (-7.723, -0.041, 5.912); force (-0.0277, -0.0340, 0.0586)
H21: at (-3.582, -1.295, 4.314); force (0.0029, -0.0008, -0.0013)
H22: at (-0.607, 1.610, -1.579); force (-0.0002, 0.0000, 0.0001)
H23: at (0.250, -1.662, 3.099); force (-0.0002, 0.0000, 0.0001)
H24: at (4.423, -3.080, 3.697); force (0.0000, 0.0001, 0.0000)
H25: at (8.638, -4.211, 2.057); force (0.0003, -0.0001, 0.0002)
H26: at (9.752, -3.281, -2.401); force (-0.0002, 0.0001, 0.0001)
H27: at (8.186, 0.478, -6.050); force (-0.0002, -0.0001, 0.0000)
H28: at (5.129, -0.463, -6.977); force (-0.0001, 0.0001, 0.0000)
H29: at (6.938, -4.576, -6.993); force (0.0002, 0.0004, -0.0001)
H30: at (2.407, -0.162, -3.576); force (0.0000, 0.0001, -0.0002)
H31: at (-4.201, 4.188, -1.598); force (0.0001, 0.0002, -0.0004)
H32: at (-8.373, 5.443, 0.002); force (-0.0006, -0.0003, 0.0008)

Bond to hydrogen, length, relaxed length, force on H away from its neighbour:
N1–H18 1.902 1.902 -0.0002
N1–H19 1.901 1.901 -0.0001
C3–H20 1.881 2.046 0.0732
C4–H21 2.043 2.043 0.0014
C6–H22 2.050 2.050 -0.0001
C7–H23 2.049 2.049 0.0001
C9–H24 2.046 2.046 0.0000
C10–H25 2.042 2.042 0.0004
C11–H26 2.044 2.044 -0.0002
C13–H27 2.060 2.060 -0.0002
C13–H28 2.065 2.065 0.0001
O14–H29 1.815 1.815 -0.0004
C15–H30 2.046 2.046 0.0002
C16–H31 2.045 2.045 0.0005
C17–H32 2.045 2.045 -0.0003

## O=[N+]([O-])c1ccc(/C=C(/O)CCCO)cc1

Energy above the relaxed shape: 0.0803 hartree

O1: at (6.133, -1.277, -8.095); force (-0.0291, -0.0117, -0.0220)
N2: at (3.796, -1.537, -8.594); force (0.0642, 0.0248, 0.0410)
O3: at (2.882, -2.010, -10.596); force (-0.0080, -0.0130, -0.0338)
C4: at (2.243, -1.002, -6.517); force (-0.0824, 0.0157, 0.0526)
C5: at (3.125, -0.149, -4.116); force (0.0211, -0.0368, -0.0552)
C6: at (1.614, 0.188, -2.109); force (-0.0551, 0.0109, 0.0289)
C7: at (-1.072, -0.055, -2.398); force (0.0081, 0.0258, -0.0093)
C8: at (-2.929, 0.599, -0.430); force (0.0104, -0.0193, -0.0136)
C9: at (-2.598, 0.008, 1.974); force (-0.0076, -0.0054, 0.0721)
O10: at (-4.552, 0.505, 3.735); force (-0.0239, 0.0223, -0.1560)
C11: at (-0.408, -1.297, 3.258); force (-0.0111, 0.0024, 0.0345)
C12: at (1.281, 0.442, 4.929); force (-0.0680, 0.0887, -0.0669)
C13: at (-0.154, 2.277, 6.725); force (-0.0689, -0.0065, -0.0364)
O14: at (-2.012, 0.744, 8.170); force (0.0451, -0.0458, -0.0883)
C15: at (-1.992, -0.539, -4.888); force (-0.0513, -0.0034, 0.0639)
C16: at (-0.544, -1.173, -6.789); force (0.1065, -0.0129, -0.0752)
H17: at (5.085, -0.168, -3.774); force (0.0222, 0.0076, -0.0034)
H18: at (2.457, 0.825, -0.323); force (-0.0070, -0.0054, -0.0101)
H19: at (-4.843, 1.058, -0.884); force (-0.0052, 0.0090, -0.0104)
H20: at (-4.135, 0.216, 5.306); force (0.0411, -0.0244, 0.1137)
H21: at (-1.213, -2.708, 4.587); force (0.0000, 0.0050, -0.0113)
H22: at (0.764, -2.313, 1.971); force (0.0078, -0.0045, -0.0108)
H23: at (2.507, -0.488, 5.965); force (0.0651, -0.0516, 0.0435)
H24: at (2.173, 1.761, 3.489); force (0.0028, -0.0149, 0.0229)
H25: at (0.888, 3.219, 8.140); force (0.0238, 0.0116, 0.0051)
H26: at (-1.363, 3.770, 5.498); force (0.0310, -0.0319, 0.0282)
H27: at (-2.553, 1.629, 9.482); force (-0.0302, 0.0526, 0.0748)
H28: at (-4.029, -0.780, -5.122); force (0.0046, 0.0068, 0.0025)
H29: at (-1.110, -1.725, -8.726); force (-0.0061, 0.0045, 0.0191)

Bond to hydrogen, length, relaxed length, force on H away from its neighbour:
C5–H17 1.990 2.039 0.0212
C6–H18 2.075 2.038 -0.0132
C8–H19 2.020 2.047 0.0093
O10–H20 1.651 1.830 0.1229
C11–H21 2.099 2.066 -0.0105
C11–H22 2.015 2.056 0.0137
C12–H23 1.855 2.062 0.0932
C12–H24 2.147 2.063 -0.0234
C13–H25 1.994 2.061 0.0215
C13–H26 2.280 2.063 -0.0525
O14–H27 1.672 1.812 0.0963
C15–H28 2.065 2.042 -0.0056
C16–H29 2.092 2.038 -0.0172